Vibrations (calculated, isolated molecules, harmonic):

**CC[C@@H]1C[N@]1C(C)(C)C, C8H17N**

Frequencies (harmonic, cm-1): 51, 89, 145, 200, 228, 249, 264, 277, 289, 308, 351, 386, 407, 415, 496, 614, 652, 782, 820, 839, 929, 934, 949, 958, 975, 987, 1041, 1050, 1068, 1077, 1115, 1145, 1166, 1197, 1239, 1262, 1281, 1297, 1342, 1358, 1397, 1398, 1414, 1423, 1436, 1480, 1491, 1493, 1498, 1502, 1506, 1511, 1516, 1525, 1526, 3032, 3034, 3035, 3037, 3042, 3097, 3098, 3105, 3106, 3108, 3112, 3118, 3123, 3124, 3128, 3141, 3188
Zero-point energy: 150.1 kcal/mol
Entropy at 298.15 K (vibrations below 60 cm^-1 counted as 60): 418.2 J/(mol K)
Rotational constants (GHz): 2.827, 1.005, 0.927

**CC[C@@H]1CN1C=O, C5H9NO**

Frequencies (harmonic, cm-1): 93, 107, 140, 221, 272, 340, 399, 443, 655, 790, 804, 879, 939, 960, 1033, 1039, 1078, 1123, 1134, 1145, 1197, 1208, 1299, 1322, 1352, 1406, 1416, 1459, 1486, 1508, 1514, 1520, 1762, 3001, 3039, 3043, 3085, 3114, 3124, 3125, 3134, 3230
Zero-point energy: 85.7 kcal/mol
Entropy at 298.15 K (vibrations below 60 cm^-1 counted as 60): 357.4 J/(mol K)
Rotational constants (GHz): 6.208, 1.552, 1.320

**CC[C@@H]1C[N@]1CC, C6H13N**

Frequencies (harmonic, cm-1): 83, 100, 182, 199, 239, 243, 359, 375, 466, 548, 743, 762, 815, 818, 913, 959, 978, 1038, 1053, 1089, 1109, 1119, 1142, 1157, 1206, 1211, 1293, 1316, 1332, 1344, 1386, 1415, 1418, 1442, 1494, 1496, 1500, 1507, 1511, 1515, 1522, 2986, 3040, 3042, 3042, 3069, 3088, 3097, 3115, 3118, 3122, 3126, 3131, 3200
Zero-point energy: 115.2 kcal/mol
Entropy at 298.15 K (vibrations below 60 cm^-1 counted as 60): 369.6 J/(mol K)
Rotational constants (GHz): 4.431, 1.699, 1.376

**CC[C@@H]1C[N@@]1[SiH3], C4H11NSi**

Frequencies (harmonic, cm-1): 87, 121, 144, 177, 236, 270, 394, 446, 656, 704, 729, 784, 820, 894, 959, 964, 970, 973, 1010, 1056, 1081, 1121, 1135, 1179, 1199, 1282, 1304, 1348, 1414, 1454, 1483, 1507, 1514, 1523, 2196, 2264, 2266, 3037, 3038, 3077, 3091, 3099, 3114, 3121, 3193
Zero-point energy: 89.3 kcal/mol
Entropy at 298.15 K (vibrations below 60 cm^-1 counted as 60): 364.4 J/(mol K)
Rotational constants (GHz): 4.989, 1.752, 1.405

**CC[C@@H]1C[N@]1[SiH3], C4H11NSi**

Frequencies (harmonic, cm-1): 83, 138, 169, 193, 226, 250, 409, 474, 616, 713, 715, 781, 819, 908, 955, 966, 974, 985, 1015, 1061, 1072, 1120, 1136, 1165, 1200, 1299, 1324, 1346, 1421, 1446, 1489, 1508, 1512, 1523, 2197, 2262, 2266, 3035, 3038, 3075, 3094, 3112, 3120, 3121, 3193
Zero-point energy: 89.4 kcal/mol
Entropy at 298.15 K (vibrations below 60 cm^-1 counted as 60): 361.8 J/(mol K)
Rotational constants (GHz): 3.876, 2.234, 1.604

**CC[C@@H]1CN1c1ccc(C)cc1, C11H15N**

Frequencies (harmonic, cm-1): 6, 44, 80, 87, 114, 182, 235, 243, 329, 348, 374, 417, 418, 478, 502, 559, 648, 691, 726, 781, 816, 826, 839, 840, 917, 953, 963, 972, 976, 1008, 1035, 1052, 1065, 1070, 1123, 1124, 1131, 1163, 1192, 1201, 1231, 1244, 1300, 1316, 1332, 1336, 1352, 1412, 1418, 1441, 1456, 1485, 1497, 1503, 1507, 1512, 1518, 1553, 1624, 1663, 3035, 3036, 3039, 3082, 3102, 3109, 3115, 3117, 3122, 3124, 3168, 3169, 3188, 3190, 3210
Zero-point energy: 147.3 kcal/mol
Entropy at 298.15 K (vibrations below 60 cm^-1 counted as 60): 453.7 J/(mol K)
Rotational constants (GHz): 2.312, 0.488, 0.417